# Conformers of C1CC[C@@H]2NCN[C@@H]3COCC[C@@]23OC1, calculated (isolated molecules, atoms numbered as in the SMILES, hydrogens last, ±0.4 kJ/mol)

| conformer | shape | relative energy (kJ/mol) |
| --- | --- | --- |
| 1 | differs in other angles | 0.0 |
| 2 | differs in other angles | 22.7 |
| 3 | differs in other angles | 27.0 |